Electron affinities of radicals (calculated, gas phase, 298.15 K, ±2 kJ/mol):

radical,anion,electron affinity (kJ/mol)
[O]B(O)C1CCCSC1,[O-]B(O)C1CCCSC1,301.4